# Bond dissociation enthalpies of O=C(CCO)c1cccc(Cl)c1 (computed, isolated molecules, 298.15 K, from a machine-learned potential, ±2 kJ/mol)

bond,radicals formed,bond dissociation enthalpy (kJ/mol)
C-C,[CH2]C(=O)c1cccc(Cl)c1 + [CH2]O,349.1
C-C,O=[C]c1cccc(Cl)c1 + [CH2]CO,364.3
C-H,O=C([CH]CO)c1cccc(Cl)c1 + [H],393.1
C-H,O=C(C[CH]O)c1cccc(Cl)c1 + [H],398.4
C-O,[CH2]CC(=O)c1cccc(Cl)c1 + [OH],402.8
C-Cl,O=C(CCO)c1c[c]ccc1 + [Cl],403.4
C-C,O=[C]CCO + Clc1c[c]ccc1,413.1
O-H,[O]CCC(=O)c1cccc(Cl)c1 + [H],449.5
C-H,O=C(CCO)c1[c]ccc(Cl)c1 + [H],471.5
C-H,O=C(CCO)c1c[c]cc(Cl)c1 + [H],472.9
C-H,O=C(CCO)c1[c]c(Cl)ccc1 + [H],475.4
C-H,O=C(CCO)c1cc[c]c(Cl)c1 + [H],479.8